Distorted molecules: calculated positions (Å) and forces (eV/Å, ±0.009); atoms in the order of the SMILES, hydrogens last

## O=Cc1cccc(/C=C/c2ccc(F)cc2)c1

Energy above the relaxed shape: 7.769 eV

Positions:
O1 1.568 3.884 2.310
C2 1.724 3.085 3.278
C3 1.649 1.655 3.015
C4 1.846 0.591 4.008
C5 1.708 -0.685 3.794
C6 0.991 -0.988 2.395
C7 0.687 0.008 1.450
C8 0.027 -0.783 0.302
C9 -0.390 0.078 -0.732
C10 -0.983 -0.373 -2.036
C11 -1.256 -1.684 -2.210
C12 -1.854 -2.112 -3.534
C13 -2.072 -1.191 -4.354
F14 -2.748 -1.432 -5.525
C15 -1.931 0.189 -4.287
C16 -1.271 0.538 -3.049
C17 0.906 1.095 1.823
H18 2.380 3.218 4.105
H19 2.388 1.058 4.862
H20 1.928 -1.503 4.368
H21 0.828 -2.221 2.251
H22 -0.126 -1.740 0.239
H23 -0.144 1.089 -0.607
H24 -1.169 -2.511 -1.422
H25 -2.196 -3.109 -3.592
H26 -2.118 0.868 -4.903
H27 -1.152 1.629 -2.743
H28 0.698 1.931 0.926

Forces:
O1 -0.192 -0.979 3.115
C2 1.394 -0.219 -4.839
C3 -4.131 -4.879 -1.148
C4 2.601 7.205 0.769
C5 -3.926 -2.303 -7.080
C6 2.647 -4.095 5.188
C7 -3.509 -20.092 -2.900
C8 -0.065 10.793 -2.640
C9 0.430 -3.720 0.664
C10 0.895 0.546 1.911
C11 -1.636 -3.577 -2.174
C12 2.718 -3.294 8.194
C13 -3.130 5.542 -7.111
F14 -0.055 -1.284 -0.309
C15 4.819 -4.756 9.828
C16 -1.453 2.438 -1.330
C17 4.139 20.952 1.767
H18 0.019 1.397 1.489
H19 -0.543 -1.017 0.036
H20 0.556 -1.554 1.576
H21 0.332 3.659 0.064
H22 -0.393 -5.167 0.442
H23 0.032 1.376 -0.076
H24 0.054 1.572 -1.244
H25 -0.133 -0.757 -0.547
H26 -1.917 5.050 -5.515
H27 0.028 -1.432 -0.812
H28 0.420 -1.407 2.680

Bond to hydrogen, length, relaxed length, force on H away from its neighbour:
C2–H18 1.064 1.106 1.344
C4–H19 1.114 1.082 -0.663
C5–H20 1.023 1.081 2.246
C6–H21 1.252 1.083 -3.654
C8–H22 0.971 1.084 5.125
C9–H23 1.048 1.084 1.326
C11–H24 1.146 1.081 -1.986
C12–H25 1.056 1.080 0.788
C15–H26 0.936 1.080 7.679
C16–H27 1.139 1.081 -1.586
C17–H28 1.244 1.081 -2.949

## C=C/C=C(/C(=O)C#CC)c1ccc(C#N)cc1

Energy above the relaxed shape: 11.671 eV

Positions:
C1 3.554 0.649 0.382
C2 2.450 0.062 0.243
C3 1.156 0.895 -0.153
C4 -0.248 0.319 -0.021
C5 -1.192 1.066 -0.714
O6 -2.376 0.863 -0.647
C7 -0.729 2.726 -0.815
C8 -0.386 3.809 -1.315
C9 -0.362 5.063 -1.441
C10 -0.485 -0.916 0.311
C11 -1.305 -1.882 -0.684
C12 -1.614 -3.170 -0.175
C13 -1.172 -3.612 0.822
C14 -1.740 -5.094 1.277
N15 -2.012 -5.992 1.850
C16 -0.512 -2.699 1.863
C17 -0.071 -1.390 1.294
H18 3.711 1.654 0.113
H19 4.345 -0.046 0.454
H20 2.214 -0.929 0.514
H21 1.472 1.863 -0.418
H22 -0.964 5.501 -2.327
H23 0.705 5.332 -2.052
H24 -0.329 5.763 -0.718
H25 -1.598 -1.504 -1.686
H26 -2.120 -3.793 -0.940
H27 -0.288 -3.298 2.639
H28 0.422 -0.983 2.294

Forces:
C1 3.939 0.685 -0.472
C2 -8.478 0.510 -0.729
C3 -1.065 -4.958 2.293
C4 8.473 7.989 -4.198
C5 -1.662 6.228 1.966
O6 -0.365 -0.445 -1.426
C7 -0.176 -2.342 -1.897
C8 -2.195 -11.210 3.387
C9 3.475 9.990 -8.347
C10 -8.332 -2.432 -14.524
C11 1.355 2.052 2.502
C12 -5.406 6.619 -17.105
C13 4.524 -6.477 17.513
C14 4.130 10.222 -4.096
N15 -2.212 -6.816 3.832
C16 -1.523 -0.994 -7.750
C17 5.149 -10.182 20.629
H18 0.298 1.031 -0.011
H19 1.456 0.049 0.692
H20 0.383 -1.168 -0.033
H21 -0.751 1.211 -0.564
H22 0.067 -0.796 1.530
H23 -1.895 -0.415 1.540
H24 -0.291 1.735 2.976
H25 0.139 -0.412 1.052
H26 0.059 0.330 0.733
H27 1.422 -0.664 3.360
H28 -0.520 0.659 -2.855

Bond to hydrogen, length, relaxed length, force on H away from its neighbour:
C1–H18 1.052 1.082 1.032
C1–H19 1.055 1.081 1.106
C2–H20 1.054 1.083 1.004
C3–H21 1.052 1.085 1.031
C9–H22 1.157 1.087 -1.507
C9–H23 1.259 1.088 -2.443
C9–H24 1.007 1.088 3.334
C11–H25 1.110 1.080 -1.126
C12–H26 1.109 1.079 -0.718
C16–H27 1.006 1.079 3.305
C17–H28 1.187 1.081 -2.395